Calculated positions (Å) and forces (eV/Å, ±0.009), a distorted molecule. Atoms in the order of the SMILES, hydrogens last

C#CCC1C=CC=CC=C1

Energy above the relaxed shape: 1.666 eV

atom x y z Fx Fy Fz
C1 1.794 1.568 -2.637 2.985 1.236 -1.069
C2 0.690 1.263 -2.259 3.095 1.089 -0.965
C3 -0.542 0.902 -1.782 -4.630 -2.972 -0.335
C4 -0.515 0.103 -0.421 -2.093 3.834 -1.361
C5 -0.017 1.088 0.601 0.925 -0.896 2.642
C6 -0.102 0.734 1.939 -1.225 -0.695 -0.969
C7 -0.699 -0.571 2.441 4.519 -0.853 -8.283
C8 -0.482 -1.829 1.772 -1.342 3.522 1.528
C9 0.170 -1.944 0.481 1.024 -3.757 2.570
C10 0.292 -1.061 -0.476 1.443 -1.357 -1.775
H11 2.838 1.957 -3.008 -2.917 -1.186 1.030
H12 -1.263 1.729 -1.751 0.380 0.011 0.360
H13 -1.044 0.203 -2.573 0.830 0.933 1.196
H14 -1.582 -0.165 -0.160 1.022 0.243 -0.188
H15 0.594 1.979 0.347 -0.724 -0.615 -0.128
H16 0.139 1.490 2.685 0.122 -0.293 -0.053
H17 -1.123 -0.542 3.292 -2.848 -0.043 6.018
H18 -0.879 -2.676 2.344 0.453 0.024 -0.646
H19 0.705 -2.928 0.393 -0.494 0.987 -0.201
H20 0.914 -1.371 -1.347 -0.528 0.787 0.629